Calculated acidities (gas phase, 298.15 K, machine-learned potential, ±1.9 kJ/mol)

COCC=CCCO

ion formed	atom	deprotonation enthalpy (kJ/mol)
COCC=CCC[O-]	O	1557.6

C#CCCC(=O)C(=O)O

ion formed	atom	deprotonation enthalpy (kJ/mol)
C#CCCC(=O)C(=O)[O-]	O	1389.5
C#CC[CH-]C(=O)C(=O)O	C	1405.1
[C-]#CCCC(=O)C(=O)O	C	1562.1

C#Cc1coc(O)n1

ion formed	atom	deprotonation enthalpy (kJ/mol)
C#Cc1coc([O-])n1	O	1371.9
[C-]#Cc1coc(O)n1	C	1543.5